**Proton affinities (calculated, gas phase, 298.15 K, machine-learned potential, ±0.5 kcal/mol)**

C#CCNC(=O)CC1CC1

ion formed: atom, proton affinity (kcal/mol)
C#CCNC(=[OH+])CC1CC1: O, 216.7

C#CCNC(=O)CC=O

C#CCNC(=[OH+])CC=O: O, 212.5

C#CCNC(=O)CCC

C#CCNC(=[OH+])CCC: O, 213.7

C#CCNC(=O)CCO

C#CCNC(=[OH+])CCO: O, 218.7

C#CCNC(=O)CCl

C#CCNC(=[OH+])CCl: O, 204.7

C#CCNC(=O)CF

C#CCNC(=[OH+])CF: O, 202.8

C#CCNC(=O)CNC(C)=O

C#CCNC(=[OH+])CNC(C)=O: O, 221.3
C#CCNC(=O)CNC(C)=[OH+]: O, 221.3

C#CCNC(=O)COC(C)=O

C#CCNC(=[OH+])COC(C)=O: O, 214.7

C#CCNC(=O)CSC

C#CCNC(=[OH+])CSC: O, 213.5

C#CCNC(=O)Cc1ccc(C#N)cc1

C#CCNC(=[OH+])Cc1ccc(C#N)cc1: O, 209.5
C#CCNC(=O)Cc1ccc(C#[NH+])cc1: N, 197.7

C#CCNC(=O)Cc1ccccc1

C#CCNC(=[OH+])Cc1ccccc1: O, 216.4

C=C(C)CC(=O)NCC1CC1

C=C(C)CC(=[OH+])NCC1CC1: O, 220.5